# Bonds broken and formed (calculated, gas phase, 298.15 K, bond dissociation enthalpies in kcal/mol, from a machine-learned potential, ±0.7 kcal/mol)

CC(=O)c1ccc2c(S(C)(=O)=O)c[nH]c2c1 + CCl (chloromethane) -> CC(C)=O (acetone) + CS(=O)(=O)c1c[nH]c2cc(Cl)ccc12: ΔH 1.5 kcal/mol
  broken: C-C in CC(=O)c1ccc2c(S(C)(=O)=O)c[nH]c2c1 99.0, C-Cl in CCl (chloromethane) 83.6
  formed: C-C in CC(C)=O (acetone) 84.2, C-Cl in CS(=O)(=O)c1c[nH]c2cc(Cl)ccc12 96.9